Geometry (calculated, gas phase, Å, at the energy minimum)

S[C@@H]1C[N@]1[C@@H]1CO1, C4H7NOS:

14
S[C@@H]1C[N@]1[C@@H]1CO1
S 0.995 0.534 2.275
C -0.441 -0.266 1.581
C -0.370 -1.302 0.526
N -0.962 0.011 0.245
C -0.231 0.894 -0.593
C 0.098 0.510 -1.956
O 1.125 0.586 -0.949
H 1.820 0.303 1.247
H -1.209 -0.344 2.338
H -1.065 -2.130 0.527
H 0.609 -1.493 0.108
H -0.390 1.935 -0.344
H -0.146 -0.496 -2.274
H 0.168 1.257 -2.734

Rotational constants (GHz): 4.130, 1.726, 1.415

CC(=O)/C=C/C(=O)OCC(C)(C)C, C10H16O3:

29
CC(=O)/C=C/C(=O)OCC(C)(C)C
C 2.195 3.498 2.595
C 1.847 2.418 3.586
O 2.117 2.523 4.766
C 1.156 1.195 3.107
C 0.815 0.978 1.833
C 0.126 -0.276 1.441
O -0.175 -1.169 2.191
O -0.121 -0.282 0.123
C -0.786 -1.462 -0.363
C -0.994 -1.329 -1.861
C -1.863 -0.112 -2.166
C 0.351 -1.206 -2.571
C -1.706 -2.598 -2.325
H 2.859 3.107 1.824
H 2.685 4.311 3.120
H 1.296 3.868 2.102
H 0.928 0.453 3.862
H 1.022 1.689 1.046
H -0.170 -2.330 -0.125
H -1.737 -1.566 0.161
H -2.055 -0.045 -3.237
H -2.824 -0.183 -1.654
H -1.374 0.808 -1.848
H 0.980 -2.074 -2.363
H 0.204 -1.147 -3.649
H 0.884 -0.313 -2.249
H -2.675 -2.708 -1.836
H -1.112 -3.486 -2.107
H -1.874 -2.561 -3.402

Rotational constants (GHz): 2.014, 0.277, 0.258

CN(c1ccn[nH]1)C1CCCCC1, C10H17N3:

30
CN(c1ccn[nH]1)C1CCCCC1
C -2.054 0.211 1.003
N -1.293 -0.390 -0.080
C -1.691 0.084 -1.327
C -2.604 1.053 -1.699
C -2.598 1.020 -3.110
N -1.756 0.118 -3.590
N -1.214 -0.442 -2.482
C 0.167 -0.438 0.120
C 0.804 0.937 0.316
C 2.323 0.816 0.411
C 2.727 -0.141 1.528
C 2.072 -1.505 1.342
C 0.552 -1.382 1.251
H -1.907 1.294 1.084
H -1.772 -0.251 1.945
H -3.111 0.021 0.834
H -3.178 1.691 -1.053
H -3.169 1.625 -3.793
H -0.587 -1.217 -2.586
H 0.584 -0.864 -0.796
H 0.423 1.383 1.239
H 0.516 1.594 -0.507
H 2.768 1.798 0.570
H 2.713 0.443 -0.541
H 3.812 -0.245 1.563
H 2.416 0.279 2.489
H 2.451 -1.963 0.424
H 2.342 -2.173 2.161
H 0.174 -0.999 2.203
H 0.088 -2.355 1.083

Rotational constants (GHz): 1.705, 0.458, 0.429

C=C([SiH3])CO/C=C/c1ccc(N)cc1, C11H15NOSi:

29
C=C([SiH3])CO/C=C/c1ccc(N)cc1
C -0.317 -5.000 -0.822
C 0.117 -3.861 -1.372
Si 1.076 -3.862 -2.975
C -0.187 -2.544 -0.725
O 0.960 -1.720 -0.876
C 0.864 -0.454 -0.398
C -0.185 0.100 0.223
C -0.218 1.478 0.725
C 0.919 2.284 0.855
C 0.830 3.586 1.320
C -0.402 4.134 1.687
N -0.495 5.467 2.099
C -1.539 3.336 1.577
C -1.441 2.034 1.105
H -0.858 -5.008 0.119
H -0.152 -5.958 -1.297
H 0.474 -2.902 -3.921
H 2.490 -3.506 -2.770
H 0.998 -5.226 -3.536
H -0.428 -2.662 0.336
H -1.037 -2.063 -1.222
H 1.782 0.083 -0.587
H -1.092 -0.472 0.365
H 1.895 1.891 0.606
H 1.727 4.187 1.407
H 0.351 5.829 2.506
H -1.289 5.658 2.688
H -2.504 3.737 1.858
H -2.339 1.434 1.026

Rotational constants (GHz): 2.343, 0.179, 0.171

C=C([SiH3])CO/C=C\c1ccc(N)cc1, C11H15NOSi:

29
C=C([SiH3])CO/C=C\c1ccc(N)cc1
C -1.282 -2.487 -0.130
C -0.211 -3.235 0.160
Si -0.348 -5.093 0.210
C 1.129 -2.608 0.442
O 1.113 -1.192 0.427
C 0.653 -0.624 1.576
C 0.243 0.648 1.665
C 0.128 1.659 0.619
C -0.388 2.916 0.960
C -0.535 3.926 0.024
C -0.164 3.714 -1.305
N -0.363 4.708 -2.268
C 0.348 2.466 -1.660
C 0.496 1.458 -0.719
H -2.242 -2.942 -0.336
H -1.227 -1.406 -0.167
H -1.743 -5.474 -0.069
H 0.548 -5.705 -0.793
H 0.057 -5.601 1.538
H 1.848 -2.906 -0.322
H 1.513 -2.960 1.407
H 0.661 -1.269 2.448
H -0.052 0.956 2.660
H -0.679 3.102 1.986
H -0.941 4.884 0.321
H 0.245 4.629 -3.067
H -0.352 5.644 -1.898
H 0.637 2.284 -2.688
H 0.906 0.508 -1.022

Rotational constants (GHz): 1.639, 0.221, 0.209